## Heats of reaction (calculated, gas phase, 298.15 K, ±2 kJ/mol)

reaction	type	heat of reaction (kJ/mol)
C#CCC(Cl)SC + Cl = C#CCCSC + ClCl	reverse of the chlorination of a saturated carbon	120
C#CCCS(C)=O + O = C#CCCSC + OO	reverse of the oxidation of the sulfur atom with hydrogen peroxide	219
C#CCC + CSC = C#CCCSC + C	reverse of the exchange of groups with methane	-12
C#CCCSCCl + Cl = C#CCCSC + ClCl	reverse of the chlorination of a saturated carbon	114
C#C + CCCSC = C#CCCSC + C	reverse of the exchange of groups with methane	-29
C=CCCSC = C#CCCSC + [H][H]	reverse of the hydrogenation of the C#C bond to C=C	167
CC(CO)CCBr = C=C(C)CCBr + O	reverse of the addition of water to the C=C bond	30
C=C(C)CCCl + Br = C=C(C)CCBr + Cl	reverse of the exchange of bromine for chlorine	-9
C=CC(=C)C + Br = C=C(C)CCBr	reverse of the loss of hydrogen bromide	-54
CC(C)CCBr = C=C(C)CCBr + [H][H]	reverse of the hydrogenation of the C=C bond	120
CC1(CCBr)CC=CCC1 = C=C(C)CCBr + C=CC=C	reverse of the Diels-Alder reaction with 1,3-butadiene	159
CC(CBr)CCBr = C=C(C)CCBr + Br	reverse of the addition of hydrogen bromide to the C=C bond	69
CC(C)(O)CCBr = C=C(C)CCBr + O	reverse of the addition of water to the C=C bond	54
C=C(C)CCN + Br = C=C(C)CCBr + N	reverse of the exchange of bromine for amino	-21